## Conformers (computed, gas phase, atoms numbered as in the SMILES, hydrogens last, from a machine-learned potential, ±0.4 kJ/mol)

### C=C/C=C(/C(=C)C)C(=O)c1ccc(C#N)cc1

{"conformer": "1", "shape": "C1-C2-C3-C4 -179°; C3-C4-C5-C6 178°; C3-C4-C8-O9 -86°; C4-C8-C10-C11 -2°", "energy_above_the_lowest_kj_per_mol": 0.0}
{"conformer": "2", "shape": "C1-C2-C3-C4 179°; C3-C4-C5-C6 40°; C3-C4-C8-O9 53°; C4-C8-C10-C11 -165°", "energy_above_the_lowest_kj_per_mol": 7.9}
{"conformer": "3", "shape": "C1-C2-C3-C4 179°; C3-C4-C5-C6 40°; C3-C4-C8-O9 96°; C4-C8-C10-C11 178°", "energy_above_the_lowest_kj_per_mol": 10.1}
{"conformer": "4", "shape": "C1-C2-C3-C4 38°; C3-C4-C5-C6 -179°; C3-C4-C8-O9 -106°; C4-C8-C10-C11 11°", "energy_above_the_lowest_kj_per_mol": 11.6}

### C=C/C=C(\C(=C)C)C(=O)c1ccc(C#N)cc1

{"conformer": "1", "shape": "C1-C2-C3-C4 176°; C3-C4-C5-C6 -54°; C3-C4-C8-O9 152°; C4-C8-C10-C11 -38°", "energy_above_the_lowest_kj_per_mol": 0.0}
{"conformer": "2", "shape": "C1-C2-C3-C4 -175°; C3-C4-C5-C6 53°; C3-C4-C8-O9 31°; C4-C8-C10-C11 30°", "energy_above_the_lowest_kj_per_mol": 1.9}
{"conformer": "3", "shape": "C1-C2-C3-C4 179°; C3-C4-C5-C6 77°; C3-C4-C8-O9 152°; C4-C8-C10-C11 -38°", "energy_above_the_lowest_kj_per_mol": 2.1}

### C=C/C=C(/C(=C)C)C(=O)c1ccc(C)cc1

{"conformer": "1", "shape": "C1-C2-C3-C4 179°; C3-C4-C5-C6 -180°; C3-C4-C8-O9 92°; C4-C8-C10-C11 -179°", "energy_above_the_lowest_kj_per_mol": 0.0}
{"conformer": "2", "shape": "C1-C2-C3-C4 -179°; C3-C4-C5-C6 179°; C3-C4-C8-O9 -86°; C4-C8-C10-C11 178°", "energy_above_the_lowest_kj_per_mol": 0.0}
{"conformer": "3", "shape": "C1-C2-C3-C4 178°; C3-C4-C5-C6 -180°; C3-C4-C8-O9 86°; C4-C8-C10-C11 3°", "energy_above_the_lowest_kj_per_mol": 0.0}
{"conformer": "4", "shape": "C1-C2-C3-C4 179°; C3-C4-C5-C6 39°; C3-C4-C8-O9 58°; C4-C8-C10-C11 -167°", "energy_above_the_lowest_kj_per_mol": 8.2}
{"conformer": "5", "shape": "C1-C2-C3-C4 178°; C3-C4-C5-C6 38°; C3-C4-C8-O9 60°; C4-C8-C10-C11 14°", "energy_above_the_lowest_kj_per_mol": 8.3}

### C=C/C=C(/C(=C)C)C(=O)c1ccco1

{"conformer": "1", "shape": "C1-C2-C3-C4 -179°; C3-C4-C5-C6 179°; C3-C4-C8-O9 -100°; C4-C8-C10-C11 0°", "energy_above_the_lowest_kj_per_mol": 0.0}
{"conformer": "2", "shape": "C1-C2-C3-C4 178°; C3-C4-C5-C6 39°; C3-C4-C8-O9 48°; C4-C8-C10-C11 -173°", "energy_above_the_lowest_kj_per_mol": 7.7}
{"conformer": "3", "shape": "C1-C2-C3-C4 -179°; C3-C4-C5-C6 -37°; C3-C4-C8-O9 127°; C4-C8-C10-C11 172°", "energy_above_the_lowest_kj_per_mol": 9.1}
{"conformer": "4", "shape": "C1-C2-C3-C4 -38°; C3-C4-C5-C6 -179°; C3-C4-C8-O9 105°; C4-C8-C10-C11 -3°", "energy_above_the_lowest_kj_per_mol": 12.0}